Calculated positions (pm) and forces (nN, ±0.014), one bond to hydrogen stretched or pressed. Atoms in the order of the SMILES, hydrogens last

molecule	bond	relaxed length (pm)	length (pm)	force on H, away from its neighbour (nN)	energy above the relaxed shape (zJ)
C=CC[C@@H](N)C(=O)NCOC(C)=O	N5–H21	101.1	121.3	-7.621	95
C=CCCC[C@@H](C)Br	C4–H15	109.0	96.0	10.113	58

C=CC[C@@H](N)C(=O)NCOC(C)=O:

C1: at (-383.6, -118.8, -227.3); force (0.034, -0.019, -0.007)
C2: at (-330.1, -1.7, -192.8); force (-0.045, 0.063, 0.016)
C3: at (-183.3, 26.3, -188.7); force (-0.028, -0.145, -0.005)
C4: at (-134.9, 52.7, -45.7); force (-0.058, 0.254, 0.331)
N5: at (-148.7, -68.7, 33.9); force (0.464, 1.281, 6.790)
C6: at (10.0, 99.3, -53.0); force (0.060, 0.064, 0.024)
O7: at (38.0, 212.0, -89.7); force (-0.018, -0.092, 0.023)
N8: at (102.1, 4.6, -20.8); force (-0.056, 0.044, -0.036)
C9: at (241.1, 32.8, -19.9); force (0.013, -0.027, 0.002)
O10: at (289.0, 70.7, 110.7); force (0.020, -0.019, 0.037)
C11: at (290.9, -29.7, 200.2); force (-0.032, 0.035, -0.071)
C12: at (341.7, 16.9, 333.1); force (0.004, -0.013, 0.039)
O13: at (254.5, -141.8, 174.4); force (0.014, -0.011, 0.015)
H14: at (-321.2, -202.0, -257.4); force (-0.003, 0.002, 0.001)
H15: at (-490.5, -133.8, -227.8); force (-0.028, -0.007, 0.001)
H16: at (-395.4, 79.9, -163.4); force (0.022, -0.031, -0.010)
H17: at (-159.5, 114.4, -248.3); force (0.020, 0.015, 0.013)
H18: at (-127.9, -58.6, -229.4); force (0.003, 0.005, -0.016)
H19: at (-190.7, 137.9, -5.7); force (0.009, 0.002, -0.065)
H20: at (-236.2, -114.5, 11.6); force (-0.206, 0.096, 0.382)
H21: at (-150.5, -43.2, 152.5); force (-0.171, -1.515, -7.473)
H22: at (67.5, -83.9, 12.7); force (-0.014, -0.011, 0.031)
H23: at (297.0, -54.3, -52.7); force (-0.013, 0.016, 0.001)
H24: at (259.8, 119.4, -82.2); force (0.001, -0.004, -0.002)
H25: at (437.4, 66.9, 320.8); force (0.014, 0.010, -0.002)
H26: at (271.8, 89.2, 374.8); force (0.002, 0.003, -0.014)
H27: at (351.3, -67.9, 399.9); force (-0.002, 0.000, -0.001)

C=CCCC[C@@H](C)Br:

C1: at (236.6, 84.6, 97.2); force (-0.035, 0.034, 0.011)
C2: at (190.0, -40.2, 98.3); force (-0.040, 0.019, 0.078)
C3: at (56.6, -81.3, 152.4); force (0.159, 0.042, -0.106)
C4: at (-29.7, -153.0, 48.3); force (8.349, 2.494, -4.035)
C5: at (-56.4, -70.9, -77.3); force (0.191, 0.036, -0.083)
C6: at (-118.8, 65.4, -54.9); force (0.002, -0.012, -0.027)
C7: at (-141.7, 140.7, -184.1); force (-0.005, 0.039, 0.003)
Br8: at (-290.9, 47.0, 38.4); force (0.012, -0.037, 0.019)
H9: at (333.9, 108.4, 56.8); force (0.024, 0.005, -0.012)
H10: at (178.5, 166.4, 138.2); force (0.015, -0.026, -0.012)
H11: at (251.3, -119.6, 56.6); force (0.018, -0.017, -0.016)
H12: at (71.3, -148.9, 236.9); force (0.004, -0.023, 0.014)
H13: at (4.3, 6.2, 191.5); force (-0.015, 0.009, 0.001)
H14: at (19.9, -245.7, 18.7); force (0.152, 0.024, -0.079)
H15: at (-113.2, -177.8, 88.7); force (-8.797, -2.577, 4.272)
H16: at (38.1, -52.6, -129.4); force (-0.036, 0.013, -0.027)
H17: at (-120.0, -127.8, -145.5); force (-0.018, 0.003, -0.003)
H18: at (-59.1, 124.7, 13.8); force (0.016, 0.006, 0.005)
H19: at (-206.6, 83.9, -250.6); force (0.004, 0.002, 0.003)
H20: at (-45.8, 156.0, -233.8); force (-0.010, -0.006, 0.003)
H21: at (-187.3, 237.8, -165.7); force (0.011, -0.022, -0.008)